Calculated geometry (gas phase, Å, at the energy minimum)

O=[N+]([O-])COc1c(C(F)(F)F)nsc1Br, C5H2BrF3N2O3S

Rotational constants (GHz): 0.528, 0.340, 0.232

17
O=[N+]([O-])COc1c(C(F)(F)F)nsc1Br C5H2BrF3N2O3S
O 2.040 -1.705 0.476
N -2.259 -0.616 -1.275
O 0.228 0.052 1.282
C -1.150 -1.790 0.590
N 2.420 -0.551 0.491
S -2.343 -2.094 -0.579
Br -0.658 -3.014 1.887
H 1.299 1.049 -0.203
C -0.674 -0.511 0.427
C 1.406 0.545 0.753
C -1.363 0.118 -0.648
H 1.864 1.196 1.488
F -0.882 2.344 -0.104
F -0.110 1.603 -1.972
O 3.551 -0.152 0.280
C -1.155 1.529 -1.131
F -2.215 1.997 -1.761

O=[N+]([O-])CS(=O)(=O)c1ccccc1[C@H](O)CO, C9H11NO6S

Rotational constants (GHz): 0.493, 0.446, 0.326

28
O=[N+]([O-])CS(=O)(=O)c1ccccc1[C@H](O)CO C9H11NO6S
H -3.784 1.143 -1.143
O 0.995 1.616 2.722
C -2.791 1.200 0.758
H 0.265 -1.554 -2.088
C -1.680 0.830 -1.349
H -3.687 1.403 1.326
H 1.630 1.017 -1.213
S 1.025 0.642 1.678
C 1.129 -1.005 -1.717
C -0.434 0.707 -0.729
C 0.735 -0.907 2.564
H 1.130 0.553 -3.486
H 3.000 -0.992 -2.254
O 2.196 0.450 0.882
H 1.580 -1.013 3.237
H -1.504 1.224 2.472
N 0.712 -2.066 1.642
C -1.572 1.090 1.402
O 0.469 0.953 -2.910
O 1.757 -2.672 1.477
H -1.715 0.762 -2.425
C 0.774 0.475 -1.611
O -0.351 -2.300 1.083
C -2.840 1.058 -0.623
H -0.220 -0.852 3.075
H 1.429 -1.417 -0.756
C -0.410 0.827 0.670
O 2.160 -1.169 -2.683